Conformers (calculated, isolated molecules, atoms numbered as in the SMILES, hydrogens last, from a machine-learned potential, ±0.1 kcal/mol)

**COCC(C)(C)[C@H]1CC[C@H]2[C@H](C(=O)OC)[C@@H](C(C)C)C[C@@H]2NC1**

| conformer | shape | relative energy (kcal/mol) |
| --- | --- | --- |
| 1 | C1-O2-C3-C4 178°; O2-C3-C4-C5 -63°; C3-C4-C7-C8 65°; C10-C11-C12-O13 -75°; C11-C12-O14-C15 -178° | 0.00 |
| 2 | C1-O2-C3-C4 -178°; O2-C3-C4-C5 -172°; C3-C4-C7-C8 -174°; C10-C11-C12-O13 107°; C11-C12-O14-C15 179° | 0.28 |
| 3 | C1-O2-C3-C4 179°; O2-C3-C4-C5 -169°; C3-C4-C7-C8 162°; C10-C11-C12-O13 -74°; C11-C12-O14-C15 -179° | 0.34 |
| 4 | C1-O2-C3-C4 180°; O2-C3-C4-C5 45°; C3-C4-C7-C8 48°; C10-C11-C12-O13 -74°; C11-C12-O14-C15 -179° | 0.76 |
| 5 | C1-O2-C3-C4 177°; O2-C3-C4-C5 178°; C3-C4-C7-C8 -83°; C10-C11-C12-O13 111°; C11-C12-O14-C15 179° | 1.25 |

**CCO[C@H]1CC[C@](/C=N/O)(OC)[C@H]2CCOCCC[C@H]21**

| conformer | shape | relative energy (kcal/mol) |
| --- | --- | --- |
| 1 | C1-C2-O3-C4 -179°; C2-O3-C4-C5 162°; C6-C7-C8-N9 -2°; C8-N9-O10-H32 180°; C6-C7-O11-C12 55°; O3 on C4 equatorial; C8 on C7 axial; O11 on C7 equatorial; C14 on C13 equatorial; C19 on C20 axial | 0.00 |
| 2 | C1-C2-O3-C4 75°; C2-O3-C4-C5 116°; C6-C7-C8-N9 -18°; C8-N9-O10-H32 -178°; C6-C7-O11-C12 135°; O3 on C4 equatorial; C8 on C7 axial; O11 on C7 equatorial; C14 on C13 equatorial; C19 on C20 axial | 6.07 |
| 3 | C1-C2-O3-C4 -177°; C2-O3-C4-C5 161°; C6-C7-C8-N9 10°; C8-N9-O10-H32 180°; C6-C7-O11-C12 57° | 6.08 |
| 4 | C1-C2-O3-C4 -69°; C2-O3-C4-C5 103°; C6-C7-C8-N9 -98°; C8-N9-O10-H32 180°; C6-C7-O11-C12 -177° | 7.17 |
| 5 | C1-C2-O3-C4 83°; C2-O3-C4-C5 91°; C6-C7-C8-N9 11°; C8-N9-O10-H32 180°; C6-C7-O11-C12 60° | 7.33 |